Deprotonation enthalpies (computed, gas phase, 298.15 K, ±0.02 eV)

**CCOC(=N)CN**

| ion formed | atom | deprotonation enthalpy (eV) |
| --- | --- | --- |
| CCOC(=N)C[NH-] | N | 16.608 |

**CN(C)COC(=N)CS**

| ion formed | atom | deprotonation enthalpy (eV) |
| --- | --- | --- |
| CN(C)COC(=N)C[S-] | S | 14.877 |

**COC(=N)CB(O)O**

| ion formed | atom | deprotonation enthalpy (eV) |
| --- | --- | --- |
| COC(=N)CB([O-])O | O | 15.140 |

**COC(=N)CC(=O)O**

| ion formed | atom | deprotonation enthalpy (eV) |
| --- | --- | --- |
| COC(=N)CC(=O)[O-] | O | 14.529 |
| COC(=N)[CH-]C(=O)O | C | 14.959 |

**COC(=N)CC(C)=O**

| ion formed | atom | deprotonation enthalpy (eV) |
| --- | --- | --- |
| COC(=N)[CH-]C(C)=O | C | 14.919 |
| [CH2-]C(=O)CC(=N)OC | C | 15.484 |